Calculated reaction thermochemistry (isolated molecules, 298.15 K, ±3 kJ/mol)

| reaction | reaction enthalpy (kJ/mol) | ΔG (kJ/mol) |
| --- | --- | --- |
| ON1CCCC1 + ClCl -> ON1CCC(Cl)C1 + Cl | -127 | -125 |
| CO[SiH2]C1CC1 + ClCl -> CO[SiH2]C1CC1Cl + Cl | -118 | -116 |
| C#Cc1cc(CC)cc(OC)n1 + O[N+](=O)[O-] -> C#Cc1cc(CC)c([N+](=O)[O-])c(OC)n1 + O | -99 | -93 |
| CC(=O)Nc1ccc(Oc2ccccc2)cc1 + C -> CC + O=CNc1ccc(Oc2ccccc2)cc1 | 36 | 35 |